**Isomers, computed (gas phase, 298.15 K, machine-learned potential, ±0.5 kcal/mol)**

**C8H16O3**

isomer	ΔH relative to the lowest isomer listed (kcal/mol)
COCCCCCC(=O)OC	18.6
COCCCCCOC(C)=O	16.4
COCC(=O)OCC(C)(C)C	14.9
CCCC(=O)O[C@@H](C)COC	13.2
CCC(=O)O[C@@H](C)CCOC	11.4
COCOC(=O)CC(C)(C)C	9.6
CC(C)COC(=O)CCCO	3.4
CC(C)(C)CC(=O)OCCO	2.3
COC(=O)C[C@@H](O)CC(C)C	1.5
CC[C@@H](C)OC(=O)CCCO	1.0
CC(=O)OC[C@@H](O)CC(C)C	0.7
CC(C)(C)COC(=O)CCO	0.0

**C5H6BrNO3**

isomer	ΔH relative to the lowest isomer listed (kcal/mol)
NC(=O)CC(=O)/C=C(\O)Br	10.2
NC(=O)[C@@H]1C[C@@H](Br)C(=O)O1	0.0

**C4H9FO3Si**

isomer	ΔH relative to the lowest isomer listed (kcal/mol)
O=C(OC[SiH3])OCCF	34.4
O=C(O)CCO[SiH2]CF	0.0